Computed isomers (gas phase, 298.15 K):

C12H7F3N6 (±0.013 eV):

isomer	ΔH relative to the lowest isomer listed (eV)
FC(F)(F)c1cnnc2cc(/C=C/c3nnn[nH]3)ccc12	0.000
FC(F)(F)c1cnnc2cc(/C=C\c3nnn[nH]3)ccc12	0.114

C15H11F2N5O (±0.04 eV):

isomer	ΔH relative to the lowest isomer listed (eV)
O=C(Nc1cnc2ccccc2n1)Nc1ccncc1C(F)F	0.000
NC(=O)c1cccc(Cc2cc3ncnnc3cn2)c1C(F)F	1.602

C9H17N5O2 (±0.03 eV):

isomer	ΔH relative to the lowest isomer listed (eV)
C[C@H](COC(C)(C)C)c1nnnn1/C=N/O	0.000
CO[C@H]1CCN[C@H](/N=N/[C@H]2C[C@@H]2/C=N/O)N1	1.284